A relaxed molecule, calculated positions (bohr). Atoms in no particular order

atom x y z
H1 2.266 0.664 -2.614
H2 -3.422 2.461 0.817
O3 0.902 3.836 -0.811
H4 -1.601 -1.725 -2.296
O5 2.612 1.292 3.044
C6 1.699 -2.847 1.647
N7 -3.333 0.601 0.383
H8 2.782 -3.391 3.298
H9 1.724 4.173 0.786
Cl10 2.937 -4.491 -1.019
H11 -2.283 1.316 -3.485
H12 -5.112 0.039 -0.023
C13 1.844 -0.014 1.330
C14 0.944 1.197 -1.115
H15 -0.273 -3.382 1.865
C16 -1.685 0.273 -1.804

Bonds of each atom but hydrogen, with their lengths:
O3: H9 1.827, C14 2.657
O5: C13 2.288
C6: H8 2.048, Cl10 3.368, C13 2.854, H15 2.055
N7: H2 1.912, H12 1.909, C16 2.758
Cl10: C6 3.368
C13: O5 2.288, C6 2.854, C14 2.873
C14: H1 2.069, O3 2.657, C13 2.873, C16 2.871
C16: H4 2.059, N7 2.758, H11 2.067, C14 2.871

Double bond: O5=C13

C14 [C@@H]: H1, O3, C13 clockwise seen from C16

SMILES: NC[C@@H](O)C(=O)CCl

Atoms in the order of the SMILES: N7, C16, C14, O3, C13, O5, C6, Cl10